**Conformers of CCC[C@](C)(CC(F)(F)F)c1cccc(C#N)c1, calculated (gas phase, atoms numbered as in the SMILES, hydrogens last, ±0.1 kcal/mol)**

conformer,shape,relative energy (kcal/mol)
1,C1-C2-C3-C4 -175°; C2-C3-C4-C5 -65°; C3-C4-C6-C7 173°; C4-C6-C7-F8 -73°; C3-C4-C11-C12 -120°,0.00
2,C1-C2-C3-C4 -178°; C2-C3-C4-C5 -66°; C3-C4-C6-C7 65°; C4-C6-C7-F8 -60°; C3-C4-C11-C12 -133°,0.90
3,C1-C2-C3-C4 178°; C2-C3-C4-C5 53°; C3-C4-C6-C7 175°; C4-C6-C7-F8 49°; C3-C4-C11-C12 64°,1.08
4,C1-C2-C3-C4 -180°; C2-C3-C4-C5 54°; C3-C4-C6-C7 176°; C4-C6-C7-F8 -72°; C3-C4-C11-C12 -115°,1.09
5,C1-C2-C3-C4 178°; C2-C3-C4-C5 -179°; C3-C4-C6-C7 58°; C4-C6-C7-F8 179°; C3-C4-C11-C12 -57°,1.10